Enthalpies of isomers, calculated (isolated molecules, 298.15 K)

C4H2ClN3O2 (±0.02 eV):

| isomer | relative enthalpy (eV) |
| --- | --- |
| O=Cc1n[nH]c(C(=O)Cl)n1 | 0.000 |
| O=[N+]([O-])c1ccnc(Cl)n1 | 2.454 |
| O=[N+]([O-])c1cnc(Cl)nc1 | 2.456 |
| O=[N+]([O-])c1nccc(Cl)n1 | 2.512 |
| O=[N+]([O-])c1cnc(Cl)cn1 | 2.624 |
| O=[N+]([O-])c1ncc(Cl)cn1 | 2.635 |
| O=[N+]([O-])c1ccc(Cl)nn1 | 3.461 |

C20H32NOP (±0.014 eV):

| isomer | relative enthalpy (eV) |
| --- | --- |
| CP(C)[C@H]1CC[C@H](CCO)C[C@@H]1CCc1ccnc2c1CCC2 | 0.000 |
| CP(C)[C@H]1CC[C@H](CCO)C[C@H]1CCc1ccnc2c1CCC2 | 0.062 |
| CP(C)[C@H]1CC[C@@H](CCO)C[C@H]1CCc1ccnc2c1CCC2 | 0.082 |
| CP(C)[C@H]1CC[C@@H](CCO)C[C@@H]1CCc1ccnc2c1CCC2 | 0.119 |

C3H4F4 (±0.014 eV):

| isomer | relative enthalpy (eV) |
| --- | --- |
| C[C@H](F)C(F)(F)F | 0.000 |
| FCCC(F)(F)F | 0.042 |
| FC[C@H](F)C(F)F | 0.753 |

C7H13NOS (±0.02 eV):

| isomer | relative enthalpy (eV) |
| --- | --- |
| CC(=O)N[C@H]1CCC[C@H]1S | 0.000 |
| CC(=O)N1CCC(S)CC1 | 0.115 |
| CC[C@H]1CCN(S)C(=O)C1 | 0.558 |
| CS[C@H]1CCC[C@H](C=O)N1 | 0.906 |
| NCSC(=O)CC1CCC1 | 1.238 |
| CSCC(=O)/C=C/CCN | 1.351 |

C8H8ClNO3 (±0.02 eV):

| isomer | relative enthalpy (eV) |
| --- | --- |
| O=C(O)N(CCl)Oc1ccccc1 | 0.000 |
| O/N=C/COc1c(O)cccc1Cl | 0.938 |
| O=[N+]([O-])c1ccc([C@H](Cl)CO)cc1 | 1.522 |
| CCOc1cc(Cl)cc([N+](=O)[O-])c1 | 1.771 |

C10H14O (±0.02 eV):

| isomer | relative enthalpy (eV) |
| --- | --- |
| CCc1cc(C)cc(OC)c1 | 0.000 |
| C#C[C@H]1CC[C@@H]2CCO[C@@H]2C1 | 1.575 |
| CC#CC(=C=O)CC(C)(C)C | 1.980 |

C12H19NOS (±0.011 eV):

| isomer | relative enthalpy (eV) |
| --- | --- |
| O[C@H]([C@H]1CCCCSCC1)n1cccc1 | 0.000 |
| O[C@H]([C@@H]1CCCCSCC1)n1cccc1 | 0.026 |

C16H16N2 (±0.012 eV):

| isomer | relative enthalpy (eV) |
| --- | --- |
| Nc1ccc(/C=C/C=C/c2ccc(N)cc2)cc1 | 0.000 |
| Nc1ccc(/C=C\C=C\c2ccc(N)cc2)cc1 | 0.096 |
| Nc1ccc(/C=C\C=C/c2ccc(N)cc2)cc1 | 0.182 |